Tautomeric equilibria (computed, isolated molecules, 298.15 K, from a machine-learned potential, ±0.6 kcal/mol)

| tautomer A | tautomer B | ΔH (A to B) (kcal/mol) | ΔG (A to B) (kcal/mol) | B at equilibrium (%) |
| --- | --- | --- | --- | --- |
| CC(C)(C)c1cc(Cl)cc(C(N)=O)c1 | CC(C)(C)c1cc(Cl)cc(C(=N)O)c1 | 11.6 | 11.8 | <1 |